Isomers, computed (gas phase, 298.15 K, ±0.3 kcal/mol)

C7H11BrFN5O5S

isomer	relative enthalpy (kcal/mol)
CO[C@](F)(OC[C@@H](Br)[C@@](O)(CN)c1nnns1)[N+](=O)[O-]	2.2
CO[C@](F)(OC[C@@H](Br)[C@](O)(CN)c1nnns1)[N+](=O)[O-]	2.2
CO[C@](F)(OC[C@H](Br)[C@](O)(CN)c1nnns1)[N+](=O)[O-]	0.0
CO[C@](F)(OC[C@H](Br)[C@@](O)(CN)c1nnns1)[N+](=O)[O-]	1.4

C9H9FN2O3

isomer	relative enthalpy (kcal/mol)
O=[N+]([O-])c1ccc(/C(CCF)=N/O)cc1	0.0
O=[N+]([O-])c1ccc(/C(CCF)=N\O)cc1	2.9

C8H14O

isomer	relative enthalpy (kcal/mol)
COC/C=C/CC1CC1	0.0
COC/C=C\CC1CC1	1.6

C8H16F3N5O

isomer	relative enthalpy (kcal/mol)
CO[C@H]1C[C@H]2NCN[C@@](NN)(C(F)(F)F)[C@@H]2N1	5.7
CO[C@H]1C[C@H]2NCN[C@](NN)(C(F)(F)F)[C@@H]2N1	7.6
CO[C@H]1C[C@H]2NCN[C@](NN)(C(F)(F)F)[C@H]2N1	4.0
CO[C@H]1C[C@H]2NCN[C@@](NN)(C(F)(F)F)[C@H]2N1	0.0

C9H8N10O4

isomer	relative enthalpy (kcal/mol)
CNc1nc(/C=C\Oc2nnoc2NC(=O)c2nn[nH]n2)no1	0.0
CNc1nc(/C=C/Oc2nnoc2NC(=O)c2nn[nH]n2)no1	4.0

C11H10F3NO

isomer	relative enthalpy (kcal/mol)
C=C(/C=C\OC(F)(F)F)c1ccc(N)cc1	1.4
C=C(/C=C/OC(F)(F)F)c1ccc(N)cc1	0.0